# Geometry, computed (isolated molecules, Å, at the energy minimum)

13
C5H4BrNO2
C -0.410 -2.232 1.498
O -2.561 -1.351 1.367
C -1.398 -1.215 1.067
C 0.420 0.020 -0.023
H -1.602 0.654 -0.009
O -0.001 2.080 -1.084
H 1.858 1.571 -0.347
N 0.369 -3.018 1.835
Br 1.705 0.359 -2.487
C -0.875 -0.086 0.293
H 0.389 2.805 -1.578
C 0.971 1.147 -0.814
H 1.135 -0.733 0.283
SMILES: N#CC(=O)/C=C/[C@H](O)Br

13
C5H4BrNO2
H 1.230 -1.519 -0.701
O 0.620 1.703 -0.429
H -1.014 1.517 0.130
H -0.659 -2.053 0.553
C -1.582 -0.136 0.889
C -0.509 -1.005 0.326
Br -1.010 0.035 2.820
H -2.508 -0.693 0.982
N 3.283 0.567 -2.197
O -1.851 1.056 0.315
C 1.089 0.626 -0.745
C 2.318 0.606 -1.559
C 0.594 -0.703 -0.386
SMILES: N#CC(=O)/C=C\[C@H](O)Br

28
C9H17NO
H -1.336 3.083 1.436
H 0.559 1.520 1.833
H 1.624 2.550 -0.837
H -0.108 -0.826 -1.873
H -1.039 -1.655 -0.620
C -2.881 0.712 0.027
H -2.915 1.061 -0.998
C -0.039 -1.300 -0.886
H 2.337 1.242 0.114
N 1.367 -4.807 -0.638
H -3.824 0.491 0.507
H 2.354 -4.611 -0.698
H -0.610 3.595 -0.086
C -0.380 0.852 0.054
C 0.922 -2.433 -0.901
H 2.324 2.895 0.744
C 0.564 -3.673 -0.555
O 0.413 -0.327 0.049
H 1.174 -5.505 0.059
C -1.721 0.567 0.663
H -0.453 -3.872 -0.238
H -0.525 1.199 -0.981
H 0.189 3.973 1.439
C 0.401 1.914 0.824
H -1.699 0.205 1.687
C 1.757 2.159 0.175
H 1.939 -2.224 -1.211
C -0.390 3.214 0.914
SMILES: C=C[C@H](OC/C=C/N)C(C)C

28
C9H17NO
C 0.487 -1.507 0.893
O -1.217 -0.269 -0.268
C -1.874 1.250 1.553
H 2.942 0.024 -1.996
H 2.846 -0.903 -0.498
C 0.669 -1.501 -2.134
C -1.617 2.406 0.925
C 0.927 -0.268 -1.277
H -1.616 3.446 -0.824
C 0.174 -0.305 0.054
C 1.082 -1.439 2.082
H 1.304 -2.326 2.658
H 1.365 -0.484 2.507
H -0.398 -1.686 -2.248
H 1.102 -1.367 -3.125
H 0.535 0.607 -1.802
H -1.579 1.762 -1.002
H -1.521 3.317 1.502
H -1.927 -0.883 1.581
C -2.065 -0.071 0.862
H -1.967 1.272 2.629
H 0.433 0.597 0.620
H 2.607 0.845 -0.470
N -1.359 2.560 -0.428
H 1.128 -2.387 -1.694
H 0.193 -2.469 0.486
H -3.074 -0.157 0.456
C 2.418 -0.061 -1.044
SMILES: C=C[C@H](OC/C=C\N)C(C)C